Calculated electron affinities of radicals (gas phase, 298.15 K, machine-learned potential, ±0.4 kcal/mol)

radical: anion; electron affinity (kcal/mol)
NC(=O)[CH]SCS: NC(=O)[CH-]SCS; 47.1
NC(=O)CSC[S]: NC(=O)CSC[S-]; 69.2
[C]#CCOCC: [C-]#CCOCC; 71.9
[C]#Cc1ncc(F)cn1: [C-]#Cc1ncc(F)cn1; 82.7